**Bond strengths (computed, isolated molecules, 298.15 K, some bonds left out, machine-learned potential, ±2 kJ/mol)**

COC(=O)C=C=CCS:

bond: radicals formed | bond dissociation enthalpy (kJ/mol)
C-O: methoxy radical (C[O]) + O=[C]C=C=CCS | 418.0
C-C: CO[C]=O + [CH]=C=CCS | 347.4
C-C: [CH]=C=CC(=O)OC + [CH2]S | 304.3
C-S: [CH2]C=C=CC(=O)OC + sulfanyl radical ([SH]) | 260.9
C-H: [CH2]OC(=O)C=C=CCS + hydrogen atom ([H]) | 415.3
C-H: COC(=O)[C]=C=CCS + hydrogen atom ([H]) | 386.1
C-H: COC(=O)C=C=[C]CS + hydrogen atom ([H]) | 368.4
C-H: COC(=O)C=C=C[CH]S + hydrogen atom ([H]) | 355.1
S-H: COC(=O)C=C=CC[S] + hydrogen atom ([H]) | 368.4

CC(C)(C)C(N)C(=O)OCCN:

C-C: methyl radical ([CH3]) + C[C](C)C(N)C(=O)OCCN | 364.6
C-C: tert-butyl radical (C[C](C)C) + N[CH]C(=O)OCCN | 283.9
C-N: CC(C)(C)[CH]C(=O)OCCN + amino radical ([NH2]) | 339.3
C-C: CC(C)(C)[CH]N + NCCO[C]=O | 361.6
C-O: CC(C)(C)C(N)[C]=O + NCC[O] | 415.9
C-C: [CH2]OC(=O)C(N)C(C)(C)C + [CH2]N | 348.4
C-N: [CH2]COC(=O)C(N)C(C)(C)C + amino radical ([NH2]) | 365.1
C-H: [CH2]C(C)(C)C(N)C(=O)OCCN + hydrogen atom ([H]) | 427.6
C-H: CC(C)(C)[C](N)C(=O)OCCN + hydrogen atom ([H]) | 344.8
N-H: CC(C)(C)C([NH])C(=O)OCCN + hydrogen atom ([H]) | 421.7
C-H: CC(C)(C)C(N)C(=O)O[CH]CN + hydrogen atom ([H]) | 416.6
C-H: CC(C)(C)C(N)C(=O)OC[CH]N + hydrogen atom ([H]) | 376.2
N-H: CC(C)(C)C(N)C(=O)OCC[NH] + hydrogen atom ([H]) | 423.6

C#Cc1ccccc1C=Nc1csnn1:

C-C: [C]#C + [c]1ccccc1C=Nc1csnn1 | 585.0
C-C: C#Cc1[c]cccc1 + [CH]=Nc1csnn1 | 466.4
C-N: C#Cc1ccccc1C=[N] + [c]1csnn1 | 410.8
C-H: [C]#Cc1ccccc1C=Nc1csnn1 + hydrogen atom ([H]) | 549.7
C-H: C#Cc1[c]cccc1C=Nc1csnn1 + hydrogen atom ([H]) | 477.9
C-H: C#Cc1c[c]ccc1C=Nc1csnn1 + hydrogen atom ([H]) | 472.9
C-H: C#Cc1cc[c]cc1C=Nc1csnn1 + hydrogen atom ([H]) | 472.5
C-H: C#Cc1ccc[c]c1C=Nc1csnn1 + hydrogen atom ([H]) | 478.9
C-H: C#Cc1ccccc1[C]=Nc1csnn1 + hydrogen atom ([H]) | 425.3
C-H: C#Cc1ccccc1C=Nc1[c]snn1 + hydrogen atom ([H]) | 500.5

C#CC1CCC(Oc2ccccc2)C1:

C-C: [C]#C + [CH]1CCC(Oc2ccccc2)C1 | 511.4
C-O: C#CC1C[CH]CC1 + phenoxy radical ([O]c1ccccc1) | 277.4
C-O: C#CC1CCC([O])C1 + phenyl radical ([c]1ccccc1) | 427.8
C-H: [C]#CC1CCC(Oc2ccccc2)C1 + hydrogen atom ([H]) | 557.3
C-H: C#C[C]1CCC(Oc2ccccc2)C1 + hydrogen atom ([H]) | 357.4
C-H: C#CC1[CH]CC(Oc2ccccc2)C1 + hydrogen atom ([H]) | 410.4
C-H: C#CC1C[CH]C(Oc2ccccc2)C1 + hydrogen atom ([H]) | 412.9
C-H: C#CC1CC[C](Oc2ccccc2)C1 + hydrogen atom ([H]) | 399.7
C-H: C#CC1CCC(Oc2[c]cccc2)C1 + hydrogen atom ([H]) | 470.0
C-H: C#CC1CCC(Oc2c[c]ccc2)C1 + hydrogen atom ([H]) | 470.2
C-H: C#CC1CCC(Oc2cc[c]cc2)C1 + hydrogen atom ([H]) | 475.7
C-H: C#CC1[CH]C(Oc2ccccc2)CC1 + hydrogen atom ([H]) | 415.9